## Electron affinities of radicals (computed, gas phase, 298.15 K, machine-learned potential, ±2 kJ/mol)

radical                         anion                            electron affinity (kJ/mol)
CCC12CCCCC1[N]2                 CCC12CCCCC1[N-]2                 95
CCC1C(B([O])O)CSC1C(=O)O        CCC1C(B([O-])O)CSC1C(=O)O        332
CCC1[C](C(=O)O)SCC1B(O)O        CCC1[C-](C(=O)O)SCC1B(O)O        151
CCC1C(B(O)O)CSC1C([O])=O        CCC1C(B(O)O)CSC1C(=O)[O-]        329
CCC1C(F)N1B([O])O               CCC1C(F)N1B([O-])O               338
CCC1[C](C(=O)O)CCCC1Oc1ccccc1F  CCC1[C-](C(=O)O)CCCC1Oc1ccccc1F  168
CCC1C(Oc2ccccc2F)CCCC1C([O])=O  CCC1C(Oc2ccccc2F)CCCC1C(=O)[O-]  367